Acidities (calculated, gas phase, 298.15 K, from a machine-learned potential, ±2 kJ/mol)

**C=Cc1cc(S(C)=O)n[nH]1**

ion formed: atom; deprotonation enthalpy (kJ/mol)
- C=Cc1cc(S(C)=O)n[n-]1: N; 1405.0
- C=Cc1cc(S([CH2-])=O)n[nH]1: C; 1566.4

**C=Cc1cc(S)[nH]n1**

- C=Cc1cc([S-])[nH]n1: S; 1379.0
- C=Cc1cc(S)[n-]n1: N; 1435.0

**C=Cc1cc([N+](=O)[O-])[nH]n1**

- C=Cc1cc([N+](=O)[O-])[n-]n1: N; 1377.7